Calculated geometry (gas phase, Å, at the energy minimum)

**Cc1ccc(C=C=CCCl)cc1, C11H11Cl**

Rotational constants (GHz): 1.777, 0.317, 0.274

23
Cc1ccc(C=C=CCCl)cc1
C 0.806 -3.537 1.907
C 0.240 -2.297 1.275
C -1.135 -2.105 1.173
C -1.654 -0.944 0.612
C -0.810 0.059 0.138
C -1.389 1.277 -0.449
C -0.696 2.321 -0.838
C 0.021 3.343 -1.229
C 0.563 3.455 -2.616
Cl 2.360 3.445 -2.590
C 0.572 -0.133 0.233
C 1.083 -1.292 0.792
H 1.727 -3.844 1.412
H 1.039 -3.365 2.958
H 0.098 -4.362 1.854
H -1.808 -2.872 1.532
H -2.727 -0.814 0.540
H -2.468 1.303 -0.558
H 0.251 4.146 -0.538
H 0.279 4.392 -3.086
H 0.249 2.620 -3.232
H 1.242 0.631 -0.141
H 2.156 -1.426 0.852

**Cc1ccc(C=C=CCc2ccco2)cc1, C15H14O**

Rotational constants (GHz): 1.001, 0.235, 0.198

30
Cc1ccc(C=C=CCc2ccco2)cc1
C 4.279 0.615 -2.352
C 2.884 0.967 -1.920
C 2.074 0.021 -1.283
C 0.779 0.325 -0.900
C 0.244 1.595 -1.144
C -1.128 1.949 -0.750
C -1.978 1.114 -0.198
C -2.775 0.251 0.374
C -2.808 0.023 1.869
C -2.318 -1.336 2.221
C -1.183 -1.795 2.804
C -1.279 -3.226 2.808
C -2.463 -3.522 2.225
O -3.114 -2.383 1.858
C 1.049 2.542 -1.774
C 2.351 2.230 -2.156
H 4.850 1.507 -2.598
H 4.808 0.076 -1.566
H 4.262 -0.026 -3.234
H 2.470 -0.967 -1.084
H 0.170 -0.421 -0.404
H -1.444 2.970 -0.939
H -3.426 -0.366 -0.235
H -2.177 0.757 2.366
H -3.828 0.148 2.238
H -0.378 -1.188 3.181
H -0.565 -3.931 3.195
H -2.970 -4.443 2.007
H 0.655 3.532 -1.966
H 2.958 2.982 -2.643

**Cc1ccc(CC=C=CP(C)C)cc1, C13H17P**

Rotational constants (GHz): 0.773, 0.490, 0.370

31
Cc1ccc(CC=C=CP(C)C)cc1
C 3.023 2.122 -0.029
C 2.105 1.071 0.529
C 1.166 1.382 1.511
C 0.288 0.418 1.995
C 0.324 -0.888 1.510
C -0.672 -1.910 1.979
C -2.020 -1.784 1.297
C -2.356 -0.780 0.526
C -2.639 0.217 -0.271
P -2.339 0.228 -2.071
C -0.925 1.407 -2.089
C -1.420 -1.344 -2.264
C 1.269 -1.203 0.537
C 2.148 -0.239 0.055
H 2.624 2.527 -0.961
H 3.142 2.950 0.668
H 4.008 1.711 -0.244
H 1.121 2.390 1.903
H -0.437 0.684 2.753
H -0.816 -1.826 3.059
H -0.284 -2.914 1.796
H -2.741 -2.572 1.483
H -3.105 1.108 0.139
H -0.137 1.096 -1.400
H -0.525 1.465 -3.102
H -1.276 2.399 -1.808
H -0.594 -1.419 -1.557
H -1.033 -1.389 -3.282
H -2.095 -2.186 -2.118
H 1.319 -2.214 0.152
H 2.876 -0.509 -0.699

**Cc1ccc(CC=C=Cc2ccc(N)cc2)cc1, C17H17N**

Rotational constants (GHz): 0.677, 0.199, 0.157

35
Cc1ccc(CC=C=Cc2ccc(N)cc2)cc1
C -3.848 -2.842 -1.802
C -3.244 -1.480 -1.606
C -3.428 -0.470 -2.547
C -2.845 0.783 -2.378
C -2.061 1.059 -1.262
C -1.394 2.400 -1.081
C 0.076 2.323 -1.426
C 1.030 2.389 -0.534
C 1.957 2.403 0.396
C 2.438 1.212 1.111
C 1.972 -0.073 0.813
C 2.434 -1.178 1.507
C 3.384 -1.038 2.523
N 3.803 -2.149 3.260
C 3.854 0.239 2.825
C 3.385 1.344 2.126
C -1.875 0.050 -0.317
C -2.460 -1.198 -0.486
H -4.750 -2.788 -2.408
H -3.148 -3.508 -2.308
H -4.105 -3.298 -0.847
H -4.038 -0.662 -3.421
H -3.009 1.554 -3.119
H -1.497 2.732 -0.049
H -1.881 3.139 -1.720
H 0.329 2.157 -2.468
H 2.408 3.351 0.670
H 1.241 -0.203 0.025
H 2.057 -2.164 1.263
H 3.741 -3.020 2.760
H 4.708 -2.041 3.688
H 4.586 0.368 3.612
H 3.764 2.328 2.374
H -1.268 0.246 0.558
H -2.312 -1.963 0.266

**ClCC=C=CCCc1ccccc1, C12H13Cl**

Rotational constants (GHz): 0.824, 0.613, 0.427

26
ClCC=C=CCCc1ccccc1
Cl 2.518 -2.527 0.432
C 0.895 -2.545 -0.341
C 0.960 -1.937 -1.704
C 0.229 -0.900 -2.026
C -0.487 0.166 -2.274
C -0.018 1.556 -1.944
C -0.742 2.109 -0.705
C -0.528 1.247 0.511
C 0.742 1.125 1.077
C 0.962 0.289 2.164
C -0.092 -0.439 2.709
C -1.363 -0.320 2.159
C -1.575 0.515 1.066
H 0.602 -3.590 -0.375
H 0.228 -1.987 0.311
H 1.640 -2.380 -2.421
H -1.492 0.048 -2.667
H 1.056 1.536 -1.759
H -0.196 2.222 -2.790
H -1.811 2.184 -0.912
H -0.380 3.122 -0.514
H 1.570 1.684 0.657
H 1.956 0.197 2.579
H 0.079 -1.093 3.552
H -2.189 -0.878 2.578
H -2.566 0.596 0.636

**ClCC=C=Cc1ccco1, C8H7ClO**

Rotational constants (GHz): 4.709, 0.377, 0.359

17
ClCC=C=Cc1ccco1
Cl 3.275 0.023 3.559
C 1.871 0.644 2.630
C 2.096 0.480 1.163
C 1.318 -0.255 0.414
C 0.523 -0.998 -0.322
C -0.675 -0.523 -0.979
C -1.581 -1.158 -1.775
C -2.556 -0.176 -2.134
C -2.169 0.973 -1.530
O -1.025 0.782 -0.820
H 1.773 1.690 2.903
H 0.998 0.092 2.960
H 2.939 1.005 0.727
H 0.760 -2.045 -0.468
H -1.549 -2.193 -2.066
H -3.424 -0.309 -2.755
H -2.575 1.966 -1.504